## Electron affinities of radicals (calculated, isolated molecules, 298.15 K, ±2 kJ/mol)

{"radical": "COC(C[NH])(CBr)OC", "anion": "COC(C[NH-])(CBr)OC", "electron_affinity_kj_per_mol": 121}
{"radical": "CC(C)(C)CC(=N)[O]", "anion": "CC(C)(C)CC(=N)[O-]", "electron_affinity_kj_per_mol": 277}
{"radical": "[NH]CC(CS)c1ccc(Cl)cc1", "anion": "[NH-]CC(CS)c1ccc(Cl)cc1", "electron_affinity_kj_per_mol": 133}
{"radical": "NCC(C[S])c1ccc(Cl)cc1", "anion": "NCC(C[S-])c1ccc(Cl)cc1", "electron_affinity_kj_per_mol": 238}
{"radical": "COS(=O)(=O)c1cccc(C([NH])=O)c1", "anion": "COS(=O)(=O)c1cccc(C([NH-])=O)c1", "electron_affinity_kj_per_mol": 341}
{"radical": "Cn1nc(CC([O])C(F)F)nc1C(F)F", "anion": "Cn1nc(CC([O-])C(F)F)nc1C(F)F", "electron_affinity_kj_per_mol": 257}